Torsional profiles, computed (isolated molecules, the rest relaxed at each angle, atoms numbered as in the SMILES, hydrogens last, machine-learned potential, ±0.1 kcal/mol)

C#C/C(=C/C=C)C(C)=O:

| C3-C4-C5-C6 angle (degrees) | torsional energy (kcal/mol) |
| --- | --- |
| -120 | 5.1 |
| -60 | 6.4 |
| 0 | 6.5 |
| 60 | 6.4 |
| 120 | 5.1 |
| 180 | 0.0 |

CC(=S)C1CCC1:

| C1-C2-C4-C5 angle (degrees) | torsional energy (kcal/mol) |
| --- | --- |
| -120 | 1.2 |
| -60 | 0.9 |
| 0 | 2.8 |
| 60 | 0.9 |
| 120 | 1.2 |
| 180 | 0.0 |

ClCc1cccc(C2CC2)c1:

| Cl1-C2-C3-C4 angle (degrees) | torsional energy (kcal/mol) |
| --- | --- |
| -120 | 0.3 |
| -60 | 0.3 |
| 0 | 1.3 |
| 60 | 0.3 |
| 120 | 0.3 |
| 180 | 1.3 |